Isomers (computed, isolated molecules, 298.15 K)

C12H18ClF2N (±0.011 eV)

isomer: enthalpy above the lowest of these (eV)
FC(F)/C(=N/[C@@H]1CC[C@H]1Cl)C1CCCCC1: 0.000
FC(F)/C(=N\[C@@H]1CC[C@H]1Cl)C1CCCCC1: 0.066
FC(F)/C(=N/[C@@H]1CC[C@@H]1Cl)C1CCCCC1: 0.095
FC(F)/C(=N\[C@@H]1CC[C@@H]1Cl)C1CCCCC1: 0.179

C7H7NO3 (±0.009 eV)

N#CCOC(=O)/C=C/[C@@H]1CO1: 0.000
N#CCOC(=O)/C=C\[C@@H]1CO1: 0.047

C10H13P (±0.02 eV)

CP(C)/C=C/c1ccccc1: 0.000
C=C[P@@H]Cc1ccc(C)cc1: 0.351
C=CC[P@@H]Cc1ccccc1: 0.380
C=C[P@@H]CCc1ccccc1: 0.503
c1ccc([P@@H]CC2CC2)cc1: 0.755
C#C/C=C/C=C/C=C/P(C)C: 2.587

C14H22Si (±0.011 eV)

Cc1ccc([C@@H]2CC[C@H]2[Si](C)(C)C)cc1: 0.000
Cc1ccc([C@@H]2CC[C@@H]2[Si](C)(C)C)cc1: 0.034

C13H15ClO (±0.011 eV)

CC[C@@H]1CC[C@@H](c2ccc(Cl)cc2)C1=O: 0.000
CC[C@@H]1CC[C@H](c2ccc(Cl)cc2)C1=O: 0.020

C7H12F3NO2 (±0.02 eV)

CC(=O)O[C@@H](CN(C)C)C(F)(F)F: 0.000
CC(C)(C)/C(COC(F)(F)F)=N/O: 1.383